Computed bond dissociation enthalpies (isolated molecules, 298.15 K, some bonds left out, from a machine-learned potential, ±1.8 kJ/mol)

CCCOCF:

bond: radicals formed, bond dissociation enthalpy (kJ/mol)
C-C: [CH3] (methyl radical) + [CH2]COCF, 378.9
C-C: [CH2]C (ethyl radical) + [CH2]OCF, 369.1
C-O: [CH2]CC + [O]CF, 353.9
C-O: CCC[O] + [CH2]F, 393.8
C-F: [CH2]OCCC + [F] (fluorine atom), 484.8
C-H: [CH2]CCOCF + [H] (hydrogen atom), 425.4
C-H: CC[CH]OCF + [H] (hydrogen atom), 407.4
C-H: CCCO[CH]F + [H] (hydrogen atom), 414.0

CCCOCN:

C-C: [CH3] (methyl radical) + [CH2]COCN, 378.4
C-C: [CH2]C (ethyl radical) + [CH2]OCN, 358.9
C-O: [CH2]CC + NC[O], 357.8
C-O: CCC[O] + [CH2]N, 350.3
C-N: [CH2]OCCC + [NH2] (amino radical), 367.1
C-H: [CH2]CCOCN + [H] (hydrogen atom), 424.9
C-H: C[CH]COCN + [H] (hydrogen atom), 417.8
C-H: CC[CH]OCN + [H] (hydrogen atom), 398.3
C-H: CCCO[CH]N + [H] (hydrogen atom), 398.7
N-H: CCCOC[NH] + [H] (hydrogen atom), 428.0

CCCOCOC(C)=O:

C-C: [CH3] (methyl radical) + [CH2]COCOC(C)=O, 378.0
C-C: [CH2]C (ethyl radical) + [CH2]OCOC(C)=O, 364.6
C-O: [CH2]CC + CC(=O)OC[O], 354.4
C-O: CCC[O] + [CH2]OC(C)=O, 370.1
C-O: [CH2]OCCC + CC([O])=O, 371.4
C-O: CCCOC[O] + C[C]=O (acetyl radical), 403.0
C-C: CCCOCO[C]=O + [CH3] (methyl radical), 387.2
C-H: [CH2]CCOCOC(C)=O + [H] (hydrogen atom), 425.6
C-H: C[CH]COCOC(C)=O + [H] (hydrogen atom), 415.7
C-H: CC[CH]OCOC(C)=O + [H] (hydrogen atom), 401.6
C-H: CCCO[CH]OC(C)=O + [H] (hydrogen atom), 409.0
C-H: [CH2]C(=O)OCOCCC + [H] (hydrogen atom), 412.1

CCCOCS:

C-C: [CH3] (methyl radical) + [CH2]COCS, 378.0
C-C: [CH2]C (ethyl radical) + [CH2]OCS, 364.5
C-O: [CH2]CC + [O]CS, 360.4
C-O: CCC[O] + [CH2]S, 335.5
C-S: [CH2]OCCC + [SH] (sulfanyl radical), 302.1
C-H: [CH2]CCOCS + [H] (hydrogen atom), 425.1
C-H: C[CH]COCS + [H] (hydrogen atom), 417.5
C-H: CC[CH]OCS + [H] (hydrogen atom), 401.4
C-H: CCCO[CH]S + [H] (hydrogen atom), 392.2
S-H: CCCOC[S] + [H] (hydrogen atom), 363.8

CCCOCS(C)(=O)=O:

C-C: [CH3] (methyl radical) + [CH2]COCS(C)(=O)=O, 378.5
C-C: [CH2]C (ethyl radical) + [CH2]OCS(C)(=O)=O, 369.8
C-O: [CH2]CC + CS(=O)(=O)C[O], 372.4
C-O: CCC[O] + [CH2]S(C)(=O)=O, 364.4
C-S: [CH2]OCCC + C[S](=O)=O, 281.2
C-S: CCCOC[S](=O)=O + [CH3] (methyl radical), 296.6
C-H: [CH2]CCOCS(C)(=O)=O + [H] (hydrogen atom), 425.4
C-H: CC[CH]OCS(C)(=O)=O + [H] (hydrogen atom), 404.0
C-H: CCCO[CH]S(C)(=O)=O + [H] (hydrogen atom), 399.8
C-H: [CH2]S(=O)(=O)COCCC + [H] (hydrogen atom), 438.0

CCCOCSC:

C-C: [CH3] (methyl radical) + [CH2]COCSC, 379.6
C-C: [CH2]C (ethyl radical) + [CH2]OCSC, 364.9
C-O: [CH2]CC + CSC[O], 357.6
C-O: CCC[O] + [CH2]SC, 332.7
C-S: [CH2]OCCC + C[S], 298.3
C-S: CCCOC[S] + [CH3] (methyl radical), 310.8
C-H: [CH2]CCOCSC + [H] (hydrogen atom), 425.8
C-H: C[CH]COCSC + [H] (hydrogen atom), 418.8
C-H: CC[CH]OCSC + [H] (hydrogen atom), 402.0
C-H: CCCO[CH]SC + [H] (hydrogen atom), 390.8
C-H: [CH2]SCOCCC + [H] (hydrogen atom), 395.6